**Proton affinities of CS(=O)(=O)c1ccc(S)o1 (calculated, isolated molecules, 298.15 K, ±0.02 eV)**

ion formed: atom; proton affinity (eV)
CS(=O)(=[OH+])c1ccc(S)o1: O; 8.457
CS(=O)(=O)c1ccc([SH2+])o1: S; 7.586